**Isomers, computed (isolated molecules, 298.15 K, from a machine-learned potential, ±0.9 kJ/mol)**

C3H8ClNO

| isomer | ΔH relative to the lowest isomer listed (kJ/mol) |
| --- | --- |
| COCNCCl | 73 |
| NCCOCCl | 62 |
| OCCNCCl | 40 |
| NCC[C@@H](O)Cl | 0 |

C3H4ClF

| isomer | ΔH relative to the lowest isomer listed (kJ/mol) |
| --- | --- |
| F/C=C/CCl | 1 |
| F/C=C\CCl | 0 |